## Calculated bond lengths and angles of C=Cc1cccc(S(=O)(=O)NCCC)c1 (isolated molecules, atoms numbered as in the SMILES, hydrogens last)

bond,length (Å)
C1=C2,1.336
C2-C3,1.469
C3:C4,1.398
C4:C5,1.390
C5:C6,1.388
C6:C7,1.393
C7-S8,1.767
S8=O9,1.426
S8=O10,1.426
S8-N11,1.631
N11-C12,1.463
C12-C13,1.520
C13-C14,1.521
C7:C15,1.387
C15:C3,1.398

angle,value (degrees)
C1-C2-C3,126.4
C2-C3-C4,119.1
C2-C3-C15,122.6
C4-C3-C15,118.3
C3-C4-C5,121.4
C4-C5-C6,120.1
C5-C6-C7,118.6
C6-C7-S8,119.4
C6-C7-C15,121.6
S8-C7-C15,119.0
C7-S8-O9,107.8
C7-S8-O10,107.1
C7-S8-N11,106.0
O9-S8-O10,122.3